# Heats of reaction, calculated (isolated molecules, 298.15 K, machine-learned potential, ±3 kJ/mol)

| reaction | type | reaction enthalpy (kJ/mol) | Gibbs energy of reaction (kJ/mol) |
| --- | --- | --- | --- |
| NCc1ccc(Cl)o1 + ClCl (chlorine) = NCc1cc(Cl)c(Cl)o1 + Cl (hydrogen chloride) | chlorination of the aromatic ring | -107.0 | -105.4 |
| NCc1ccc(S)o1 + O[N+](=O)[O-] (nitric acid) = NCc1cc([N+](=O)[O-])c(S)o1 + O (water) | nitration of the aromatic ring with nitric acid | -120.5 | -112.8 |